**Deprotonation enthalpies, calculated (gas phase, 298.15 K, from a machine-learned potential, ±0.02 eV)**

C#Cc1nnno1:

ion formed: atom, deprotonation enthalpy (eV)
- [C-]#Cc1nnno1: C, 15.071

C#Cc1nnsc1F:

- [C-]#Cc1nnsc1F: C, 15.652

C#Cc1nnsc1NN:

- C#Cc1nnsc1[N-]N: N, 14.534
- C#Cc1nnsc1N[NH-]: N, 15.444
- [C-]#Cc1nnsc1NN: C, 15.676